**Calculated conformers (isolated molecules, atoms numbered as in the SMILES, hydrogens last, machine-learned potential, ±0.004 eV)**

COC(=O)C[P@H]S(C)(=O)=O

{"conformer": "1", "shape": "C1-O2-C3-O4 2°; O2-C3-C5-P6 -164°; C3-C5-P6-S7 -84°; C5-P6-S7-C8 103°", "delta_e_ev": 0.000}
{"conformer": "2", "shape": "C1-O2-C3-O4 -3°; O2-C3-C5-P6 -150°; C3-C5-P6-S7 52°; C5-P6-S7-C8 -98°", "delta_e_ev": 0.088}
{"conformer": "3", "shape": "C1-O2-C3-O4 -7°; O2-C3-C5-P6 -60°; C3-C5-P6-S7 -52°; C5-P6-S7-C8 -45°", "delta_e_ev": 0.103}
{"conformer": "4", "shape": "C1-O2-C3-O4 -7°; O2-C3-C5-P6 -119°; C3-C5-P6-S7 61°; C5-P6-S7-C8 178°", "delta_e_ev": 0.105}
{"conformer": "5", "shape": "C1-O2-C3-O4 -1°; O2-C3-C5-P6 169°; C3-C5-P6-S7 168°; C5-P6-S7-C8 -179°", "delta_e_ev": 0.107}

O=[N+]([O-])C(=S)CCCl

{"conformer": "1", "shape": "O1-N2-C4-S5 -40°; N2-C4-C6-C7 -57°; C4-C6-C7-Cl8 -60°", "delta_e_ev": 0.000}
{"conformer": "2", "shape": "O1-N2-C4-S5 -138°; N2-C4-C6-C7 -93°; C4-C6-C7-Cl8 -178°", "delta_e_ev": 0.020}
{"conformer": "3", "shape": "O1-N2-C4-S5 88°; N2-C4-C6-C7 74°; C4-C6-C7-Cl8 179°", "delta_e_ev": 0.032}
{"conformer": "4", "shape": "O1-N2-C4-S5 -137°; N2-C4-C6-C7 105°; C4-C6-C7-Cl8 -62°", "delta_e_ev": 0.040}

NCN(N)[C@H]1CCCN[C@H]1CO[C@H]1COC[C@@H]2OC[C@@H]21

{"conformer": "1", "shape": "H21-N1-C2-N3 -69°; N1-C2-N3-N4 60°; C2-N3-N4-H25 54°; C2-N3-C5-C6 58°; N9-C10-C11-O12 175°", "delta_e_ev": 0.000}
{"conformer": "2", "shape": "H21-N1-C2-N3 -69°; N1-C2-N3-N4 74°; C2-N3-N4-H25 38°; C2-N3-C5-C6 -39°; N9-C10-C11-O12 71°", "delta_e_ev": 0.056}
{"conformer": "3", "shape": "H21-N1-C2-N3 67°; N1-C2-N3-N4 -71°; C2-N3-N4-H25 82°; C2-N3-C5-C6 -77°; N9-C10-C11-O12 -62°", "delta_e_ev": 0.102}
{"conformer": "4", "shape": "H21-N1-C2-N3 -76°; N1-C2-N3-N4 -62°; C2-N3-N4-H25 -50°; C2-N3-C5-C6 -178°; N9-C10-C11-O12 -71°", "delta_e_ev": 0.188}
{"conformer": "5", "shape": "H21-N1-C2-N3 -89°; N1-C2-N3-N4 62°; C2-N3-N4-H25 156°; C2-N3-C5-C6 177°; N9-C10-C11-O12 -140°", "delta_e_ev": 0.197}

C[C@H](CCC(F)(F)F)Cc1ccccc1

{"conformer": "1", "shape": "C1-C2-C3-C4 63°; C2-C3-C4-C5 177°; C3-C4-C5-F6 59°; C1-C2-C9-C10 -173°; C2-C9-C10-C11 72°", "delta_e_ev": 0.000}
{"conformer": "2", "shape": "C1-C2-C3-C4 62°; C2-C3-C4-C5 174°; C3-C4-C5-F6 180°; C1-C2-C9-C10 -63°; C2-C9-C10-C11 -72°", "delta_e_ev": 0.004}
{"conformer": "3", "shape": "C1-C2-C3-C4 -62°; C2-C3-C4-C5 178°; C3-C4-C5-F6 60°; C1-C2-C9-C10 -176°; C2-C9-C10-C11 -111°", "delta_e_ev": 0.017}
{"conformer": "4", "shape": "C1-C2-C3-C4 169°; C2-C3-C4-C5 -177°; C3-C4-C5-F6 -60°; C1-C2-C9-C10 62°; C2-C9-C10-C11 -89°", "delta_e_ev": 0.021}
{"conformer": "5", "shape": "C1-C2-C3-C4 64°; C2-C3-C4-C5 176°; C3-C4-C5-F6 -59°; C1-C2-C9-C10 62°; C2-C9-C10-C11 -89°", "delta_e_ev": 0.027}